## Deprotonation enthalpies (calculated, isolated molecules, 298.15 K, from a machine-learned potential, ±0.4 kcal/mol)

### C=CC(C#CC)C=O

ion formed,atom,deprotonation enthalpy (kcal/mol)
C=C[C-](C#CC)C=O,C,337.6

### C=CC(C#N)C=O

ion formed,atom,deprotonation enthalpy (kcal/mol)
C=C[C-](C#N)C=O,C,322.3